Computed positions (Å) and forces (meV/Å, ±9), distorted molecules. Atoms in the order of the SMILES, hydrogens last

C=CCCC(=O)/N=C\CC(C)=O

Energy above the relaxed shape: 2073 meV

atom x y z Fx Fy Fz
C1 2.036 0.358 -0.669 -46 -11 -30
C2 1.237 1.357 -0.290 -28 -295 -285
C3 0.008 1.832 -1.007 -920 1037 2619
C4 -0.618 1.062 -2.051 7805 -913 -6300
C5 -0.858 -0.360 -1.957 -2111 -1310 1579
O6 -0.383 -1.364 -2.438 329 876 -205
N7 -2.014 -0.385 -1.159 -572 -1250 318
C8 -2.017 -0.866 0.014 -161 -45 187
C9 -0.841 -1.426 0.758 -24 -3 -39
C10 -0.422 -0.515 1.899 19 -21 3
C11 0.732 -0.995 2.734 -7 20 -9
O12 -0.984 0.538 2.106 -4 11 11
H13 1.848 -0.231 -1.557 -25 12 -6
H14 2.915 0.108 -0.090 10 17 2
H15 1.479 1.903 0.615 -69 53 -63
H16 -0.829 1.836 -0.305 284 665 1071
H17 0.160 2.876 -1.291 -128 -152 -189
H18 0.476 0.951 -2.941 -2528 303 1858
H19 -1.176 1.553 -2.772 -1858 966 -608
H20 -2.964 -0.858 0.545 18 75 62
H21 0.014 -1.580 0.100 5 -12 11
H22 -1.102 -2.402 1.176 7 -4 0
H23 1.606 -1.130 2.096 4 -2 -2
H24 0.498 -1.964 3.175 -3 -13 6
H25 0.950 -0.274 3.515 1 -2 4

C=CC[C@H](Cl)CCc1ccccc1

Energy above the relaxed shape: 5114 meV

atom x y z Fx Fy Fz
C1 -2.659 1.140 3.099 751 -5077 268
C2 -1.713 0.121 2.961 -10346 -1682 2890
C3 -0.411 0.206 2.667 5546 1222 -3591
C4 0.067 -0.485 1.334 438 -1218 2295
Cl5 -0.299 -2.356 1.580 538 1418 -434
C6 1.560 -0.246 0.953 -6221 5446 -3326
C7 1.900 -0.711 -0.362 1427 -6958 -2209
C8 1.013 -0.389 -1.568 7478 3810 3797
C9 1.495 0.953 -2.043 -7625 -5721 -2734
C10 0.591 1.364 -2.962 -1609 1329 -3027
C11 -0.523 0.574 -3.570 2940 2276 1409
C12 -0.657 -0.638 -3.073 -971 -3676 -503
C13 0.185 -1.243 -2.082 -927 8400 -5422
H14 -3.714 1.007 3.381 810 -292 -84
H15 -2.396 2.020 2.724 1009 3957 -1064
H16 -2.160 -0.939 3.252 1200 2073 -582
H17 -0.176 1.249 2.496 356 533 -45
H18 0.139 -0.083 3.507 1380 -792 1099
H19 -0.621 -0.196 0.596 -707 208 -1215
H20 2.072 -0.644 1.644 4294 -2481 5125
H21 1.625 0.918 0.896 110 -1681 720
H22 1.871 -1.944 -0.349 -353 2435 447
H23 3.017 -0.741 -0.524 -1043 1192 -283
H24 2.131 1.527 -1.587 3664 2717 2407
H25 0.643 2.331 -3.430 378 574 83
H26 -1.118 0.920 -4.394 -29 421 59
H27 -1.398 -1.291 -3.518 -223 -31 41
H28 -0.103 -2.035 -1.726 -2261 -8401 3877